Relaxed molecules, computed positions (Å). Atoms in no particular order

26
C11H14O
C 0.591 -0.192 0.339
H 2.168 3.774 0.945
H 2.890 1.028 -1.094
H -0.057 1.025 -1.308
H 3.246 2.750 -0.925
H -3.348 -2.237 1.769
H 1.420 0.747 1.810
H -3.564 -3.543 -0.322
O 0.906 -0.061 1.713
H 0.515 3.175 1.525
H -1.834 -3.338 -2.079
C -1.753 -2.761 -1.169
C -2.601 -2.143 0.994
H -1.415 -0.724 2.094
C 1.344 3.082 0.834
H 0.090 -1.827 -1.749
H 1.457 -0.590 -0.203
H -0.675 1.527 0.271
C -0.670 -1.909 -0.982
C -2.723 -2.879 -0.180
H 2.086 2.186 -2.136
C -0.549 -1.164 0.189
C -1.520 -1.288 1.178
C 1.334 2.162 -0.135
C 0.210 1.172 -0.258
C 2.456 2.030 -1.121

Bonds of each atom but hydrogen, with their lengths:
C1: O9 1.416, H17 1.096, C22 1.506, C25 1.537
O9: C1 1.416, H7 0.963
C12: H11 1.081, C19 1.391, C20 1.390
C13: H6 1.080, C20 1.391, C23 1.390
C15: H2 1.082, H10 1.083, C24 1.336
C19: C12 1.391, H16 1.083, C22 1.393
C20: H8 1.081, C12 1.390, C13 1.391
C22: C1 1.506, C19 1.393, C23 1.392
C23: C13 1.390, H14 1.081, C22 1.392
C24: C15 1.336, C25 1.503, C26 1.500
C25: C1 1.537, H4 1.093, H18 1.090, C24 1.503
C26: H3 1.092, H5 1.087, H21 1.092, C24 1.500

Double bond: C15=C24
Aromatic bonds: C12:C19, C12:C20, C13:C20, C13:C23, C19:C22, C22:C23

C1 [C@@H]: H17, O9, C22 clockwise seen from C25

SMILES: C=C(C)C[C@@H](O)c1ccccc1

Atoms in the order of the SMILES: C15, C24, C26, C25, C1, O9, C22, C23, C13, C20, C12, C19

26
C12H12O2
H -0.420 3.169 0.473
O 1.991 3.019 -0.795
C -1.673 -2.199 -0.688
H 1.471 4.439 0.625
H -1.599 -4.032 -1.770
C 0.796 -0.373 -0.457
O -0.633 -4.246 -0.005
H 2.529 0.605 -1.276
C -0.433 -0.216 0.195
C -0.556 -2.360 1.470
C -1.280 -1.425 0.540
C -0.279 -3.625 1.161
C -0.066 2.187 0.205
H 1.135 -1.367 -0.716
H 2.384 4.984 -0.797
H 0.656 4.600 -0.951
C -0.844 1.069 0.515
C -1.339 -3.473 -0.885
H -0.214 -1.986 2.425
C 1.150 2.009 -0.443
H -2.181 -1.047 1.035
H -1.791 1.214 1.021
C 1.579 0.720 -0.774
H -2.231 -1.698 -1.467
C 1.591 4.330 -0.454
H 0.259 -4.297 1.811

Bonds of each atom but hydrogen, with their lengths:
O2: C20 1.361, C25 1.412
C3: C11 1.504, C18 1.332, H24 1.081
C6: C9 1.400, H14 1.082, C23 1.381
O7: C12 1.368, C18 1.368
C9: C6 1.400, C11 1.516, C17 1.387
C10: C11 1.504, C12 1.331, H19 1.081
C11: C3 1.504, C9 1.516, C10 1.504, H21 1.095
C12: O7 1.368, C10 1.331, H26 1.079
C13: H1 1.078, C17 1.397, C20 1.389
C17: C9 1.387, C13 1.397, H22 1.083
C18: C3 1.332, H5 1.079, O7 1.368
C20: O2 1.361, C13 1.389, C23 1.398
C23: C6 1.381, H8 1.081, C20 1.398
C25: O2 1.412, H4 1.091, H15 1.084, H16 1.093

Double bonds: C3=C18, C10=C12
Aromatic bonds: C6:C9, C6:C23, C9:C17, C13:C17, C13:C20, C20:C23

SMILES: COc1ccc(C2C=COC=C2)cc1

Atoms in the order of the SMILES: C25, O2, C20, C23, C6, C9, C11, C3, C18, O7, C12, C10, C17, C13